Geometry and vibrations of c1ccc(Cc2ccoc2)cc1, C11H10O (calculated, isolated molecules, Å, at the energy minimum)

22
c1ccc(Cc2ccoc2)cc1
H -1.05 -0.91 1.73
C 0.15 1.40 1.31
H -0.81 1.50 1.80
C 2.21 2.40 0.56
H 2.09 -0.90 -0.23
C 1.78 0.06 0.17
C 0.98 2.51 1.19
H 0.22 -1.93 1.08
C 2.61 1.17 0.05
H -2.41 -3.07 0.05
C -1.17 -1.23 -0.36
C -2.61 -2.06 -1.86
O -2.03 -0.96 -2.42
H 2.86 3.26 0.46
C -1.16 -0.47 -1.49
H -3.33 -2.57 -2.48
C -0.37 -1.03 0.89
H -0.62 0.41 -1.77
C 0.54 0.17 0.80
H 0.67 3.47 1.59
C -2.13 -2.28 -0.62
H 3.57 1.07 -0.44

Frequencies (harmonic, cm-1): 28, 44, 69, 221, 235, 303, 332, 410, 483, 590, 613, 619, 629, 685, 712, 743, 783, 798, 834, 860, 865, 889, 930, 949, 987, 994, 1005, 1019, 1050, 1052, 1092, 1100, 1172, 1198, 1205, 1206, 1230, 1240, 1272, 1333, 1350, 1363, 1426, 1488, 1492, 1534, 1545, 1633, 1641, 1655, 3032, 3070, 3171, 3172, 3186, 3196, 3207, 3253, 3284, 3290
Zero-point energy: 471.1 kJ/mol
Entropy at 298.15 K (vibrations below 60 cm^-1 counted as 60): 409.4 J/(mol K)
Rotational constants (GHz): 2.507, 0.509, 0.494